## Computed geometry of CC(=O)O/C=C\[C@@H](O)c1ccc(N)cc1, C11H13NO3 (gas phase, Å, at the energy minimum)

Rotational constants (GHz): 0.950, 0.307, 0.257

28
CC(=O)O/C=C\[C@@H](O)c1ccc(N)cc1 C11H13NO3
N -3.11 -1.51 2.99
H -0.83 -0.14 3.11
H -2.88 -1.13 3.90
H 0.32 0.93 1.22
C -2.48 -0.85 1.93
H -4.10 -1.62 2.88
H -0.26 -0.56 -2.95
C -0.41 0.99 -1.39
H 2.11 -1.15 -2.58
C -1.15 0.37 -0.23
H 0.31 1.70 -0.99
H -2.79 -0.34 -1.41
C -0.61 0.41 1.05
H 5.34 0.35 0.25
O 2.33 0.24 -1.04
C -2.36 -0.30 -0.42
H -3.96 -1.41 0.48
C 3.64 -0.13 -0.92
H 4.20 1.70 -0.01
O -1.30 1.64 -2.30
C -3.02 -0.90 0.64
O 4.16 -0.96 -1.62
H -1.85 2.24 -1.78
C 0.31 -0.04 -2.20
C 4.29 0.64 0.18
C 1.58 -0.39 -2.02
C -1.26 -0.19 2.12
H 3.79 0.42 1.12